Isomers, computed (gas phase, 298.15 K)

C8H8FNS (±2 kJ/mol)

isomer	relative enthalpy (kJ/mol)
N=C(S)Cc1ccc(F)cc1	0.0
Nc1ccc(CC(F)=S)cc1	1.0
NCC(=S)c1ccc(F)cc1	29.1
FCCC(=S)c1ccncc1	51.7
FCC(=S)Cc1ccncc1	58.5
Fc1ccc([C@H]2N[C@@H]2S)cc1	83.7
Fc1ccc(N2C[C@H]2S)cc1	112.4
Fc1ccc([C@H]2C[N@]2S)cc1	138.2

C18H19NO2S2 (±4 kJ/mol)

isomer	relative enthalpy (kJ/mol)
CC(=O)Nc1ccccc1OC[C@]1(S)CSCc2ccccc21	0.0
CS(=O)(=O)[C@H](S[C@@H]1CC[C@H](C#N)C1)c1ccc2ccccc2c1	50.1

C10H11NO3 (±3 kJ/mol)

isomer	relative enthalpy (kJ/mol)
NC(=O)CCc1cccc(C(=O)O)c1	0.0
NC(=O)c1cccc(CCC(=O)O)c1	2.9
CC(=O)c1cccc(CC[N+](=O)[O-])c1	369.3
COC/C=C/c1cccc([N+](=O)[O-])c1	492.3

C13H14O3 (±1.1 kJ/mol)

isomer	relative enthalpy (kJ/mol)
C=C(C=O)CO/C=C\c1ccc(OC)cc1	0.0
C=C(C=O)CO/C=C/c1ccc(OC)cc1	1.2